**Tautomers, computed (gas phase, 298.15 K, machine-learned potential, ±1.9 kJ/mol)**

tautomer A,tautomer B,ΔH (A to B) (kJ/mol),ΔG (A to B) (kJ/mol),B at equilibrium (%)
CCCN=C(O)C(N)=CO,CCCNC(=O)C(N)C=O,-48,-52,>99
CCCNC(O)=C(N)C=O,CCCNC(=O)C(N)C=O,-20,-23,>99
CCCNC(=O)C(N)=CO,CCCNC(=O)C(N)C=O,2,2,31
CCCNC(=O)C(=N)CO,CCCNC(=O)C(N)C=O,-21,-20,>99